## Torsional energies (calculated, gas phase, the rest relaxed at each angle, atoms numbered as in the SMILES, hydrogens last, from a machine-learned potential, ±0.4 kJ/mol)

### FC(F)(F)Oc1cnco1

C2-O5-C6-C7 angle (degrees): energy (kJ/mol)
- 0: 3.3
- 60: 1.1
- 120: 2.5
- 180: 10.1
- 240: 2.5
- 300: 1.1

### vinyl alcohol, C=CO

C1-C2-O3-H7 angle (degrees): energy (kJ/mol)
- 0: 0.0
- 60: 16.0
- 120: 15.1
- 180: 5.3
- 240: 15.1
- 300: 16.0

### C=C(/C=C/Br)S(C)(=O)=O

C1-C2-S6-C7 angle (degrees): energy (kJ/mol)
- 0: 14.3
- 60: 13.1
- 120: 0.0
- 180: 22.4
- 240: 0.0
- 300: 13.1

### ethylamine, CCN

C1-C2-N3-H9 angle (degrees): energy (kJ/mol)
- 0: 8.9
- 60: 0.0
- 120: 7.9
- 180: 0.0
- 240: 7.9
- 300: 0.0

### CC[C@@H]1CS1

C1-C2-C3-C4 angle (degrees): energy (kJ/mol)
- 0: 11.6
- 60: 9.1
- 120: 10.0
- 180: 5.8
- 240: 10.6
- 300: 7.2

### C/C=C/SC

C2-C3-S4-C5 angle (degrees): energy (kJ/mol)
- 0: 0.0
- 60: 13.7
- 120: 6.4
- 180: 7.5
- 240: 6.4
- 300: 13.7